# Geometry, computed (gas phase, Å, at the energy minimum)

## C[Si](C)(C)[C@H]1N[C@H]1c1ccc(Cl)cc1, C11H16ClNSi

30
C11H16ClNSi
C 0.9176 1.4513 2.8379
H -2.0333 0.3975 -1.9912
H -2.4317 -2.8755 -1.0252
H 0.5512 -2.8035 0.6466
C -1.5221 0.1989 -1.0509
C 1.1310 1.9780 0.1171
H -1.0319 -3.6714 -1.7438
H -1.9573 -2.5016 -2.6828
C -1.5762 -2.7276 -1.6857
H -3.2280 0.8706 -0.0930
H -1.6068 2.3579 -0.7123
H 3.2053 2.4012 0.5200
H -1.1420 1.0034 2.4154
H 1.6411 -0.3407 -1.8299
C -0.1934 1.3266 2.0114
H 0.6195 -0.7764 -3.2025
Si -0.4763 -1.3585 -1.0473
C 2.2509 2.1039 0.9286
C -0.0964 1.5811 0.6469
N -2.3210 0.5065 0.1738
C 0.1371 -1.7934 0.6562
H 0.8487 1.2476 3.8963
H 0.9138 -1.1115 1.0011
Cl 3.5258 1.9756 3.3051
C 0.9583 -1.0984 -2.2166
C -1.2770 1.4344 -0.2483
C 2.1320 1.8343 2.2862
H 1.5250 -2.0217 -2.3464
H -0.6804 -1.7669 1.3769
H 1.2166 2.1781 -0.9435

Rotational constants (GHz): 1.043, 0.288, 0.267

## C[Si](C)(C)[C@H]1N[C@@H]1c1ccc(Cl)cc1, C11H16ClNSi

30
C11H16ClNSi
H 1.2303 -0.5136 -0.9150
C -0.7437 0.3219 -0.3923
H 1.4546 2.4629 0.6898
H 0.2496 1.4753 -3.3085
H -1.7472 3.9584 -1.7200
C -0.7634 -2.5631 0.9422
C 0.7481 1.9593 -2.4667
N -0.8879 -0.8066 -1.3487
H 2.4307 -1.4458 1.0028
C 1.6410 -2.9624 2.2899
C 0.5192 2.9574 0.4250
C 1.5535 -2.0207 1.2707
H 1.6760 1.4219 -2.2666
H -0.1026 2.9936 1.3206
H -1.6860 -2.4137 0.3984
C -0.6908 -3.5069 1.9579
H -0.6100 -0.5064 -2.2773
H 0.7504 3.9846 0.1395
H -2.4684 2.4210 -2.1977
H -1.5532 -4.0971 2.2303
Cl 0.6077 -4.8731 3.8941
C -1.9411 2.9356 -1.3934
C 0.5129 -3.6963 2.6254
C 0.3557 -1.8085 0.5921
H 2.5690 -3.1286 2.8166
H -2.6105 2.9826 -0.5333
Si -0.3530 2.0586 -0.9580
H -1.4368 0.2142 0.4385
C 0.2771 -0.7704 -0.4657
H 1.0186 2.9657 -2.7904

Rotational constants (GHz): 1.505, 0.196, 0.191

## SCc1nc(Cl)c[nH]1, C4H5ClN2S

13
C4H5ClN2S
H 0.0578 2.8977 0.1857
C 1.2948 1.0255 -0.5854
H 1.7660 0.6851 -1.5076
N 0.7743 -0.9725 0.7968
H 2.0836 1.2243 0.1336
S 0.4403 2.5558 -1.0497
C -1.4035 -1.2660 0.2646
H -2.4202 -1.5975 0.1784
N -0.9065 -0.1634 -0.3905
H -1.4093 0.4780 -0.9790
C 0.3954 -0.0293 -0.0396
C -0.3409 -1.7379 0.9806
Cl -0.3317 -3.0998 2.0122

Rotational constants (GHz): 5.865, 0.615, 0.569

## CC(C)(C)N1CCN(C(C)(C)C)CC1, C12H26N2

40
C12H26N2
H 0.4713 0.6692 -4.6964
H -0.4697 -0.6663 4.6966
H -1.6858 2.0610 2.4186
C -1.0080 1.5149 3.0743
N 0.4849 0.2367 -1.3384
H -1.5483 0.2243 -1.8230
H 3.1128 0.0206 -2.3311
H 2.3588 1.6097 -2.5374
H 2.3616 0.0271 -0.4414
H 0.0186 -1.9728 -3.0086
H -2.6362 -0.5604 3.9320
H -1.3635 1.6384 4.0979
H -2.3611 -0.0266 0.4416
H -0.9477 0.2329 -3.7629
C -1.3368 0.3049 0.2883
H 1.5488 -0.2228 1.8226
C -0.8811 -0.1920 -1.0718
H 0.0905 -1.7361 3.4014
C 0.8812 0.1932 1.0717
N -0.4846 -0.2361 1.3381
H 1.3629 -1.6405 -4.0967
C -0.9586 0.0252 2.7173
H -3.1131 -0.0234 2.3321
H -1.3276 1.4056 0.2726
C 2.3544 0.5753 -2.8805
C 1.3369 -0.3038 -0.2884
C -0.0336 -0.6950 3.6985
H 1.6821 -2.0617 -2.4167
C 0.0348 0.6969 -3.6986
C -2.3536 -0.5782 2.8799
H 0.9481 -0.2293 3.7615
H 0.9818 1.2895 1.0878
H -0.0213 1.9729 3.0079
H -2.3574 -1.6120 2.5348
C 0.9583 -0.0256 -2.7177
H -0.9824 -1.2881 -1.0879
C 1.0057 -1.5156 -3.0740
H 1.3272 -1.4045 -0.2720
H 2.6374 0.5551 -3.9325
H -0.0878 1.7377 -3.3995

Rotational constants (GHz): 1.589, 0.340, 0.324